# Computed effects of one substituent (isolated molecules, 298.15 K, ±0.02 eV)

## Bond dissociation enthalpy

substituent: molecule; product; bond dissociation enthalpy (eV)
carbamoyl: NC(=O)c1ccc(C(F)(F)F)s1; NC(=O)c1[c]cc(C(F)(F)F)s1 + [H]; 4.993
tert-butyl: CC(C)(C)c1ccc(C(F)(F)F)s1; CC(C)(C)c1[c]cc(C(F)(F)F)s1 + [H]; 5.005
phenyl: FC(F)(F)c1ccc(-c2ccccc2)s1; FC(F)(F)c1c[c]c(-c2ccccc2)s1 + [H]; 5.024
benzyl: FC(F)(F)c1ccc(Cc2ccccc2)s1; FC(F)(F)c1c[c]c(Cc2ccccc2)s1 + [H]; 5.035
hydroxymethyl: OCc1ccc(C(F)(F)F)s1; OCc1[c]cc(C(F)(F)F)s1 + [H]; 5.035
H: 2-trifluoromethylthiophene (FC(F)(F)c1cccs1); FC(F)(F)c1c[c]cs1 + [H]; 5.042
dimethylamino: CN(C)c1ccc(C(F)(F)F)s1; CN(C)c1[c]cc(C(F)(F)F)s1 + [H]; 5.043
vinyl: C=Cc1ccc(C(F)(F)F)s1; C=Cc1[c]cc(C(F)(F)F)s1 + [H]; 5.044
formyl: O=Cc1ccc(C(F)(F)F)s1; O=Cc1[c]cc(C(F)(F)F)s1 + [H]; 5.060
acetoxy: CC(=O)Oc1ccc(C(F)(F)F)s1; CC(=O)Oc1[c]cc(C(F)(F)F)s1 + [H]; 5.064
acetamido: CC(=O)Nc1ccc(C(F)(F)F)s1; CC(=O)Nc1[c]cc(C(F)(F)F)s1 + [H]; 5.065
amino: Nc1ccc(C(F)(F)F)s1; Nc1[c]cc(C(F)(F)F)s1 + [H]; 5.065
methoxy: COc1ccc(C(F)(F)F)s1; COc1[c]cc(C(F)(F)F)s1 + [H]; 5.069
mercapto: FC(F)(F)c1ccc(S)s1; FC(F)(F)c1c[c]c(S)s1 + [H]; 5.073
hydroxy: Oc1ccc(C(F)(F)F)s1; Oc1[c]cc(C(F)(F)F)s1 + [H]; 5.079
ethynyl: C#Cc1ccc(C(F)(F)F)s1; C#Cc1[c]cc(C(F)(F)F)s1 + [H]; 5.085
methoxycarbonyl: COC(=O)c1ccc(C(F)(F)F)s1; COC(=O)c1[c]cc(C(F)(F)F)s1 + [H]; 5.098
chloro: FC(F)(F)c1ccc(Cl)s1; FC(F)(F)c1c[c]c(Cl)s1 + [H]; 5.110
methylsulfonyl: CS(=O)(=O)c1ccc(C(F)(F)F)s1; CS(=O)(=O)c1[c]cc(C(F)(F)F)s1 + [H]; 5.114
nitro: O=[N+]([O-])c1ccc(C(F)(F)F)s1; O=[N+]([O-])c1[c]cc(C(F)(F)F)s1 + [H]; 5.166

methylthio: CCCCCSC; CCC[CH]CSC + [H]; 4.225
mercapto: CCCCCS; CCC[CH]CS + [H]; 4.244
chloro: CCCCCCl; CCC[CH]CCl + [H]; 4.259
dimethylamino: CCCCCN(C)C; CCC[CH]CN(C)C + [H]; 4.271
H: pentane (CCCCC); C[CH]CCC + [H]; 4.279
isopropyl: CCCCCC(C)C; CCC[CH]CC(C)C + [H]; 4.282
acetamido: CCCCCNC(C)=O; CCC[CH]CNC(C)=O + [H]; 4.286
ethyl: CCCCCCC; CCC[CH]CCC + [H]; 4.287
cyclopropyl: CCCCCC1CC1; CCC[CH]CC1CC1 + [H]; 4.299
acetyl: CCCCCC(C)=O; CCC[CH]CC(C)=O + [H]; 4.302
carboxy: CCCCCC(=O)O; CCC[CH]CC(=O)O + [H]; 4.304
formyl: CCCCCC=O; CCC[CH]CC=O + [H]; 4.304
acetoxy: CCCCCOC(C)=O; CCC[CH]COC(C)=O + [H]; 4.314
nitro: CCCCC[N+](=O)[O-]; CCC[CH]C[N+](=O)[O-] + [H]; 4.320
methoxycarbonyl: CCCCCC(=O)OC; CCC[CH]CC(=O)OC + [H]; 4.323
trifluoromethyl: CCCCCC(F)(F)F; CCC[CH]CC(F)(F)F + [H]; 4.325
fluoro: CCCCCF; CCC[CH]CF + [H]; 4.329
methoxy: CCCCCOC; CCC[CH]COC + [H]; 4.333
ethynyl: C#CCCCCC; C#CC[CH]CCC + [H]; 4.345
cyano: CCCCCC#N; CCC[CH]CC#N + [H]; 4.348

## Proton affinity

substituent: molecule; product; proton affinity (eV)
H: CC(=O)C(=O)C=O; CC(=O)C(=O)C=[OH+]; 7.684
methoxycarbonyl: COC(=O)C(=O)C(=O)C(C)=O; COC(=O)C(=[OH+])C(=O)C(C)=O; 8.000
hydroxy: CC(=O)C(=O)C(=O)O; CC(=O)C(=O)C(O)=[OH+]; 8.247
oxiranyl: CC(=O)C(=O)C(=O)C1CO1; CC(=O)C(=O)C(=[OH+])C1CO1; 8.248
ethynyl: C#CC(=O)C(=O)C(C)=O; C#CC(=[OH+])C(=O)C(C)=O; 8.307
methoxymethyl: COCC(=O)C(=O)C(C)=O; COCC(=[OH+])C(=O)C(C)=O; 8.352